## Calculated bonds broken and formed (isolated molecules, 298.15 K, bond dissociation enthalpies in kcal/mol, ±0.5 kcal/mol)

C=CC=C(C)CF + hydrogen chloride, Cl -> C=CC=C(CF)CCl + hydrogen, [H][H]: ΔH 16.9 kcal/mol
  broken: C-H in C=CC=C(C)CF 83.3, Cl-H in hydrogen chloride, Cl 103.0
  formed: C-Cl in C=CC=C(CF)CCl 65.3, H-H in hydrogen, [H][H] 104.1